**Enthalpies of homolysis of CC(Br)C(F)F, computed (isolated molecules, 298.15 K, from a machine-learned potential, ±1.8 kJ/mol)**

bond	radicals formed	enthalpy of homolysis (kJ/mol)
C-C	[CH3] + FC(F)[CH]Br	383
C-Br	C[CH]C(F)F + [Br]	291
C-C	C[CH]Br + F[CH]F	386
C-F	CC(Br)[CH]F + [F]	490
C-H	[CH2]C(Br)C(F)F + [H]	423
C-H	C[C](Br)C(F)F + [H]	410
C-H	CC(Br)[C](F)F + [H]	417